Calculated positions (Å), a molecule relaxed and distorted. Atoms in the order of the SMILES, hydrogens last

# N#CCC1=C[C@H]1c1ccc(F)cc1

Relaxed:
{"atoms": ["N", "C", "C", "C", "C", "C", "C", "C", "C", "C", "F", "C", "C", "H", "H", "H", "H", "H", "H", "H", "H"],
 "positions": [[1.886, 4.621, -0.063], [1.733, 3.569, -0.518], [1.54, 2.229, -1.074], [1.602, 1.184, -0.027], [1.735, 0.824, 1.206], [1.373, -0.276, 0.236], [-0.006, -0.847, 0.197], [-1.115, -0.109, 0.614], [-2.395, -0.647, 0.562], [-2.552, -1.936, 0.087], [-3.787, -2.463, 0.032], [-1.48, -2.701, -0.331], [-0.207, -2.145, -0.273], [0.571, 2.187, -1.574], [2.298, 2.045, -1.836], [1.899, 1.07, 2.24], [2.145, -0.984, -0.057], [-0.979, 0.898, 0.988], [-3.26, -0.085, 0.883], [-1.645, -3.705, -0.694], [0.644, -2.729, -0.597]]}

3.369 eV higher:
{"atoms": ["N", "C", "C", "C", "C", "C", "C", "C", "C", "C", "F", "C", "C", "H", "H", "H", "H", "H", "H", "H", "H"],
 "positions": [[1.8, 4.723, 0.029], [1.822, 3.585, -0.589], [1.514, 2.268, -1.08], [1.668, 1.204, -0.092], [1.729, 0.781, 1.176], [1.292, -0.355, 0.341], [-0.111, -0.851, 0.116], [-1.068, -0.179, 0.654], [-2.402, -0.558, 0.684], [-2.603, -1.901, 0.097], [-3.764, -2.38, -0.009], [-1.565, -2.625, -0.463], [-0.225, -2.07, -0.236], [0.616, 2.203, -1.531], [2.228, 1.98, -1.829], [2.006, 1.0, 2.185], [2.053, -1.09, -0.066], [-1.02, 0.759, 1.084], [-3.239, -0.096, 1.029], [-1.588, -3.652, -0.693], [0.646, -2.632, -0.479]]}